Isomers, calculated (gas phase, 298.15 K):

C8H9F2NO (±0.5 kcal/mol)

isomer: relative enthalpy (kcal/mol)
C[C@@H](Oc1ccccn1)C(F)F: 0.0
C[C@@H](Oc1cccnc1)C(F)F: 10.2
FC(F)c1cc(C2CCC2)on1: 48.7

C6H13NO (±0.18 kcal/mol)

C/C(=C\CO)N(C)C: 0.0
C/C(=C/CO)N(C)C: 1.1

C5H6O4 (±0.19 kcal/mol)

O=CCOC(=O)/C=C\O: 0.0
O=CCOC(=O)/C=C/O: 6.5

C16H26NO3PS2 (±0.3 kcal/mol)

CP(C)[C@@H]1C[C@H](C#CS(=O)(=O)[C@]23CCC[C@@]2(CN)CCC3)SO1: 0.0
CP(C)[C@@H]1C[C@@H](C#CS(=O)(=O)[C@]23CCC[C@@]2(CN)CCC3)SO1: 0.7
CP(C)[C@@H]1C[C@H](C#CS(=O)(=O)[C@]23CCC[C@]2(CN)CCC3)SO1: 14.5
CP(C)[C@@H]1C[C@@H](C#CS(=O)(=O)[C@]23CCC[C@]2(CN)CCC3)SO1: 15.3

C7H14O2 (±0.19 kcal/mol)

OCC[C@@H]1CC[C@H]1CO: 0.0
OCC[C@@H]1CC[C@@H]1CO: 1.6

C8H14BrNO2 (±0.2 kcal/mol)

CO[C@@H]1C[C@@H](CN)[C@](Br)(C=O)C1: 0.0
CO[C@@H]1C[C@H](CN)[C@@](Br)(C=O)C1: 0.8
CO[C@@H]1C[C@@H](CN)[C@@](Br)(C=O)C1: 1.4
CO[C@@H]1C[C@H](CN)[C@](Br)(C=O)C1: 1.9

C10H20N4S (±0.2 kcal/mol)

CC(C)(S)[C@@]12NCN[C@@]13CCN[C@H]3CN2: 0.0
CC(C)(S)[C@@]12NCN[C@@]13CCN[C@@H]3CN2: 7.6
CC(C)(S)[C@@]12NCN[C@]13CCN[C@@H]3CN2: 26.4
CC(C)(S)[C@@]12NCN[C@]13CCN[C@H]3CN2: 90.2

C8H16O3Si (±0.2 kcal/mol)

C[Si](C)(C)/C(O)=C/C(=O)CCO: 0.0
C[Si](C)(C)/C(O)=C\C(=O)CCO: 6.1